Calculated electron affinities of radicals (isolated molecules, 298.15 K, from a machine-learned potential, ±0.5 kcal/mol)

radical,anion,electron affinity (kcal/mol)
C=CC1CO[C](C#N)C1,C=CC1CO[C-](C#N)C1,26.0
[CH2]C(=O)OC1OC1SC,[CH2-]C(=O)OC1OC1SC,51.5
COC1CCOCC1[O],COC1CCOCC1[O-],51.6